**Bond lengths and angles, computed (gas phase, atoms numbered as in the SMILES, hydrogens last)**

OCCOc1nc(Cl)[nH]c1Cl

bond	length (Å)
O1-C2	1.407
C2-C3	1.518
C3-O4	1.441
O4-C5	1.336
C5:N6	1.374
N6:C7	1.307
C7-Cl8	1.697
C7:N9	1.348
N9:C10	1.383
C10-Cl11	1.694
C10:C5	1.366

angle	value (degrees)
O1-C2-C3	114.7
C2-C3-O4	113.9
C3-O4-C5	117.4
O4-C5-N6	124.0
O4-C5-C10	125.9
N6-C5-C10	110.1
C5-N6-C7	105.3
N6-C7-Cl8	125.8
N6-C7-N9	112.7
Cl8-C7-N9	121.6
C7-N9-C10	106.4
N9-C10-Cl11	122.3
N9-C10-C5	105.6
Cl11-C10-C5	132.1

CN(c1cc(CO)cc(NN)c1Br)[C@@]1(C)C[C@]2(O)CC[C@H]2N1

bond	length (Å)
C1-N2	1.461
N2-C3	1.425
C3:C4	1.394
C4:C5	1.391
C5-C6	1.505
C6-O7	1.421
C5:C8	1.388
C8:C9	1.399
C9-N10	1.386
N10-N11	1.406
C9:C12	1.403
C12-Br13	1.889
N2-C14	1.467
C14-C15	1.529
C14-C16	1.589
C16-C17	1.521
C17-O18	1.424
C17-C19	1.549
C19-C20	1.576
C20-C21	1.551
C21-N22	1.452
C12:C3	1.397
N22-C14	1.523
C21-C17	1.503

angle	value (degrees)
C1-N2-C3	111.0
C1-N2-C14	114.4
C3-N2-C14	116.5
N2-C3-C4	121.9
N2-C3-C12	119.4
C4-C3-C12	118.7
C3-C4-C5	120.5
C4-C5-C6	119.3
C4-C5-C8	119.9
C6-C5-C8	120.6
C5-C6-O7	111.6
C5-C8-C9	121.1
C8-C9-N10	121.5
C8-C9-C12	117.8